Calculated conformers (isolated molecules, atoms numbered as in the SMILES, hydrogens last, ±0.004 eV)

**O=C1CC[C@@H](Cc2ccccc2)C[C@H]1[N+](=O)[O-]**

| conformer | shape | ΔE (eV) |
| --- | --- | --- |
| 1 | C4-C5-C6-C7 -174°; C5-C6-C7-C8 -103°; C13-C14-N15-O16 -147° | 0.000 |
| 2 | C4-C5-C6-C7 -62°; C5-C6-C7-C8 105°; C13-C14-N15-O16 -147° | 0.004 |
| 3 | C4-C5-C6-C7 63°; C5-C6-C7-C8 89°; C13-C14-N15-O16 33° | 0.032 |
| 4 | C4-C5-C6-C7 -173°; C5-C6-C7-C8 75°; C13-C14-N15-O16 72° | 0.182 |

**O=C1CCC(Cl)CC1**

| conformer | shape | ΔE (eV) |
| --- | --- | --- |
| 1 | differs in other angles | 0.000 |
| 2 | differs in other angles | 0.030 |

**O=C1CC[C@@H](Cl)C[C@H]1Cc1ccccc1**

| conformer | shape | ΔE (eV) |
| --- | --- | --- |
| 1 | C7-C8-C9-C10 -64°; C8-C9-C10-C11 102° | 0.000 |
| 2 | C7-C8-C9-C10 -162°; C8-C9-C10-C11 82° | 0.023 |
| 3 | C7-C8-C9-C10 47°; C8-C9-C10-C11 -96° | 0.030 |
| 4 | C7-C8-C9-C10 -61°; C8-C9-C10-C11 108° | 0.083 |